Calculated enthalpies of isomers (gas phase, 298.15 K):

C8H14O2 (±0.2 kcal/mol):

isomer: ΔH relative to the lowest isomer listed (kcal/mol)
OC/C=C/[C@H](O)C1CCC1: 0.0
OC/C=C\[C@H](O)C1CCC1: 0.8

C12H17NO (±0.6 kcal/mol):

CC(C)[C@H](C=O)Cc1ccc(N)cc1: 0.0
CC(C)C[C@H](CC=O)c1ccncc1: 5.7
CN(C)C[C@H](C=O)Cc1ccccc1: 17.4
CN(C)[C@H](C=O)CCc1ccccc1: 18.3
C#CCNC(=O)[C@H](CC1CC1)C1CC1: 72.3

C16H11N5OS2 (±0.3 kcal/mol):

C#Cc1cc(/C=N/c2nncs2)ccc1SC(=O)Nc1ccc[nH]1: 0.0
C#Cc1cc(/C=N\c2nncs2)ccc1SC(=O)Nc1ccc[nH]1: 5.6

C11H12O (±0.5 kcal/mol):

CC(=C=O)CCc1ccccc1: 0.0
OCC#CCCc1ccccc1: 23.2
CCCC#COc1ccccc1: 36.7

C12H11NO (±0.6 kcal/mol):

CC(=O)Nc1ccc2ccccc2c1: 0.0
Nc1ccc(-c2ccc(O)cc2)cc1: 12.9
Oc1cnccc1Cc1ccccc1: 21.0
O=Cc1ccc(Cc2ccccc2)[nH]1: 21.3
O=C(Cc1ccccc1)n1cccc1: 21.4
C#CCC(=O)Nc1cccc(C=C)c1: 59.9

C6H12N2O (±0.4 kcal/mol):

CC(C)CC(=O)/N=C\N: 0.0
C=C(C)CC(=O)NCN: 8.9
C=CCCC(=O)NCN: 13.3
C=CCNC(=O)CCN: 14.8
C=CCC(=O)NCCN: 15.2
CC/C=N/C(=O)CCN: 16.3
NCNC(=O)CC1CC1: 18.8
C=CCC(=O)N(C)CN: 21.1
C=CCN(C)C(=O)CN: 22.8
CN(C)C[C@H](O)CC#N: 25.0
C=CC/C(=N\CN)OC: 38.5
CCC[C@H](O)CC=[N+]=[N-]: 48.6

C15H16N4S (±0.9 kcal/mol):

CN(C)Cc1nsnc1/C=C/c1c[nH]c2ccccc12: 0.0
Cc1n[nH]c2c1[C@H](C#C[C@H]1Cc3csnc3C1)CNC2: 39.6

C7H8F3NO (±0.2 kcal/mol):

C#C/C=C/N(C)COC(F)(F)F: 0.0
C#C/C=C\N(C)COC(F)(F)F: 1.8